**Calculated isomers (isolated molecules, 298.15 K, machine-learned potential, ±0.5 kcal/mol)**

C19H26ClNOS:

isomer: relative enthalpy (kcal/mol)
- CC(C)[C@@H]1CS[C@@H]2CC[C@@H](/C=N\c3ccccc3O)C[C@]21CCl: 5.5
- CC(C)[C@@H]1CS[C@@H]2CC[C@@H](/C=N\c3ccccc3O)C[C@@]21CCl: 4.3
- CC(C)[C@@H]1CS[C@@H]2CC[C@@H](/C=N/c3ccccc3O)C[C@]21CCl: 2.7
- CC(C)[C@@H]1CS[C@@H]2CC[C@H](/C=N/c3ccccc3O)C[C@@]21CCl: 0.0

C8H12ClNOSi:

- N[C@@](O)([SiH3])Cc1ccc(Cl)cc1: 21.0
- C=C(c1ncoc1Cl)[Si](C)(C)C: 15.4
- NC[SiH2]OCc1ccc(Cl)cc1: 0.0

C7H12N2S:

- CS/C=C/N(C)CCC#N: 27.9
- C=C(C)NC(=S)NC1CC1: 27.3
- CC(C)c1cscc1NN: 23.5
- C=C(C)NC(=S)NC(=C)C: 17.7
- CSc1ccc(N(C)C)[nH]1: 16.1
- CN(C)[C@@H]1SCC[C@H]1C#N: 14.2
- CCc1nc(N(C)C)cs1: 5.2
- CNc1cc(C(C)C)sn1: 0.0